## Calculated bonds broken and formed (isolated molecules, 298.15 K, bond dissociation enthalpies in kJ/mol, from a machine-learned potential, ±3 kJ/mol)

C#CC(O)C(C)(C)C[Si](C)(CN)n1cncn1 + S (hydrogen sulfide) -> C#CS (mercaptoacetylene) + CC(C)(CO)C[Si](C)(CN)n1cncn1
Broken: C-C in C#CC(O)C(C)(C)C[Si](C)(CN)n1cncn1 499.2, S-H in S (hydrogen sulfide) 380.5
Formed: C-S in C#CS (mercaptoacetylene) 449.8, C-H in CC(C)(CO)C[Si](C)(CN)n1cncn1 399.3
ΔH = 879.7 - 849.1 = 30.6 kJ/mol